# Vibrations (computed, gas phase, harmonic)

## CC(=O)[C@]1(NO)OCC[C@H]2CCC[C@]21B(O)O, C10H18BNO5

Vibrational wavenumbers, cm⁻¹: 48, 64, 83, 114, 124, 134, 150, 179, 192, 212, 226, 263, 288, 301, 310, 330, 342, 361, 367, 394, 441, 462, 478, 512, 527, 570, 583, 605, 618, 676, 688, 736, 781, 841, 853, 866, 902, 922, 940, 947, 983, 998, 1009, 1018, 1031, 1036, 1045, 1065, 1077, 1090, 1119, 1139, 1148, 1172, 1198, 1232, 1241, 1252, 1254, 1268, 1281, 1309, 1312, 1340, 1347, 1362, 1370, 1377, 1389, 1392, 1406, 1414, 1469, 1481, 1483, 1497, 1511, 1514, 1525, 1541, 1745, 2981, 3010, 3037, 3051, 3059, 3061, 3064, 3084, 3087, 3107, 3110, 3123, 3139, 3170, 3500, 3838, 3858, 3899
Zero-point energy: 184.5 kcal/mol
Entropy at 298.15 K (vibrations below 60 cm^-1 counted as 60): 536.0 J/(mol K)
Rotational constants (GHz): 0.667, 0.491, 0.409

## CC(=O)[C@]1(NO)OCC[C@H]2CCC[C@@]21B(O)O, C10H18BNO5

Vibrational wavenumbers, cm⁻¹: 60, 67, 97, 118, 140, 157, 169, 190, 199, 204, 229, 259, 273, 290, 321, 334, 342, 375, 397, 412, 430, 487, 492, 526, 568, 585, 605, 635, 665, 686, 688, 735, 783, 815, 833, 884, 901, 922, 931, 944, 973, 1012, 1018, 1020, 1031, 1039, 1071, 1082, 1096, 1099, 1114, 1137, 1163, 1171, 1200, 1224, 1235, 1242, 1264, 1281, 1282, 1310, 1332, 1335, 1342, 1355, 1362, 1390, 1405, 1411, 1423, 1428, 1480, 1488, 1491, 1496, 1502, 1504, 1516, 1521, 1769, 2999, 3042, 3043, 3045, 3056, 3075, 3082, 3090, 3095, 3099, 3134, 3136, 3144, 3161, 3515, 3730, 3834, 3843
Zero-point energy: 185.1 kcal/mol
Entropy at 298.15 K (vibrations below 60 cm^-1 counted as 60): 528.2 J/(mol K)
Rotational constants (GHz): 0.649, 0.458, 0.437

## CC(=O)[C@]1(NS(=O)(=O)[C@@H]2CCCC[C@@H]2[Si](C)(C)C)CCCC[C@H]1F, C17H32FNO3SSi

Vibrational wavenumbers, cm⁻¹: 15, 28, 43, 68, 83, 85, 111, 116, 127, 133, 141, 144, 160, 166, 187, 190, 194, 204, 209, 217, 223, 228, 232, 253, 264, 275, 291, 300, 318, 350, 371, 377, 380, 406, 446, 464, 475, 480, 488, 509, 534, 565, 572, 620, 622, 637, 663, 686, 687, 696, 703, 708, 770, 780, 791, 811, 833, 847, 851, 865, 868, 874, 888, 891, 905, 920, 924, 940, 971, 983, 995, 1017, 1024, 1044, 1048, 1075, 1083, 1088, 1096, 1111, 1125, 1135, 1142, 1177, 1184, 1193, 1213, 1221, 1230, 1260, 1279, 1283, 1287, 1296, 1297, 1304, 1307, 1310, 1321, 1336, 1356, 1367, 1368, 1375, 1382, 1383, 1388, 1390, 1394, 1396, 1401, 1410, 1437, 1456, 1462, 1466, 1470, 1474, 1476, 1478, 1482, 1482, 1490, 1492, 1494, 1500, 1501, 1510, 1510, 1779, 2999, 3016, 3017, 3022, 3026, 3028, 3032, 3034, 3039, 3041, 3041, 3043, 3047, 3057, 3077, 3082, 3087, 3094, 3094, 3097, 3101, 3101, 3102, 3105, 3109, 3111, 3115, 3133, 3134, 3138, 3176, 3585
Zero-point energy: 301.8 kcal/mol
Entropy at 298.15 K (vibrations below 60 cm^-1 counted as 60): 726.3 J/(mol K)
Rotational constants (GHz): 0.406, 0.131, 0.119

## CC(=O)[C@]1(O)CCNC[C@H]1Sc1[nH]nc2cncnc12, C12H15N5O2S

Vibrational wavenumbers, cm⁻¹: 20, 38, 58, 96, 101, 125, 148, 161, 166, 200, 220, 232, 252, 299, 306, 337, 379, 390, 420, 438, 449, 454, 464, 497, 530, 544, 595, 604, 616, 631, 661, 678, 715, 723, 779, 788, 807, 812, 898, 913, 925, 935, 978, 984, 997, 1000, 1016, 1055, 1063, 1069, 1107, 1111, 1130, 1162, 1175, 1184, 1215, 1228, 1255, 1258, 1264, 1288, 1307, 1313, 1338, 1360, 1361, 1376, 1399, 1404, 1420, 1432, 1434, 1469, 1474, 1485, 1487, 1493, 1502, 1516, 1533, 1566, 1638, 1749, 2982, 2995, 3044, 3050, 3089, 3094, 3104, 3107, 3122, 3156, 3175, 3198, 3544, 3619, 3706
Zero-point energy: 174.4 kcal/mol
Entropy at 298.15 K (vibrations below 60 cm^-1 counted as 60): 557.2 J/(mol K)
Rotational constants (GHz): 0.586, 0.239, 0.215

## CC(=O)[C@]1(O)CCO[C@H]1Cl, C6H9ClO3

Vibrational wavenumbers, cm⁻¹: 60, 90, 127, 149, 182, 225, 265, 350, 400, 411, 442, 504, 540, 601, 665, 716, 763, 778, 866, 930, 947, 989, 1014, 1037, 1096, 1125, 1160, 1196, 1221, 1252, 1268, 1284, 1314, 1342, 1395, 1407, 1436, 1466, 1484, 1500, 1533, 1760, 3057, 3074, 3084, 3126, 3129, 3134, 3147, 3170, 3679
Zero-point energy: 94.2 kcal/mol
Entropy at 298.15 K (vibrations below 60 cm^-1 counted as 60): 412.1 J/(mol K)
Rotational constants (GHz): 1.750, 0.994, 0.810